## Conformers, computed (isolated molecules, atoms numbered as in the SMILES, hydrogens last, machine-learned potential, ±0.1 kcal/mol)

### O=C/C=C/CS

conformer: shape | energy above the lowest (kcal/mol)
1: O1-C2-C3-C4 180°; C3-C4-C5-S6 -117°; C4-C5-S6-H12 59° | 0.00
2: O1-C2-C3-C4 -179°; C3-C4-C5-S6 115°; C4-C5-S6-H12 67° | 1.11
3: O1-C2-C3-C4 -180°; C3-C4-C5-S6 1°; C4-C5-S6-H12 67° | 1.12
4: O1-C2-C3-C4 179°; C3-C4-C5-S6 -116°; C4-C5-S6-H12 -160° | 1.49
5: O1-C2-C3-C4 0°; C3-C4-C5-S6 116°; C4-C5-S6-H12 -58° | 2.12

### O=C/C=C\CS

1: O1-C2-C3-C4 180°; C3-C4-C5-S6 114°; C4-C5-S6-H12 -58° | 0.00
2: O1-C2-C3-C4 -178°; C3-C4-C5-S6 -114°; C4-C5-S6-H12 -63° | 1.12
3: O1-C2-C3-C4 -179°; C3-C4-C5-S6 -104°; C4-C5-S6-H12 -162° | 1.26
4: O1-C2-C3-C4 -16°; C3-C4-C5-S6 -135°; C4-C5-S6-H12 -168° | 2.25